Enthalpies of homolysis (computed, isolated molecules, 298.15 K, some bonds left out, from a machine-learned potential, ±3 kJ/mol)

CCC1(OC)CC(B(O)O)CCC1C(F)(F)F

bond: radicals formed, enthalpy of homolysis (kJ/mol)
C-C: [CH3] + [CH2]C1(OC)CC(B(O)O)CCC1C(F)(F)F, 369
C-C: [CH2]C + CO[C]1CC(B(O)O)CCC1C(F)(F)F, 346
C-O: CC[C]1CC(B(O)O)CCC1C(F)(F)F + C[O], 344
C-O: CCC1([O])CC(B(O)O)CCC1C(F)(F)F + [CH3], 339
C-B: CCC1(OC)C[CH]CCC1C(F)(F)F + O[B]O, 415
B-O: CCC1(OC)CC([B]O)CCC1C(F)(F)F + [OH], 616
C-C: CCC1(OC)[CH]CCC(B(O)O)C1 + F[C](F)F, 407
C-F: CCC1(OC)CC(B(O)O)CCC1[C](F)F + [F], 525
C-H: [CH2]CC1(OC)CC(B(O)O)CCC1C(F)(F)F + [H], 420
C-H: C[CH]C1(OC)CC(B(O)O)CCC1C(F)(F)F + [H], 409
C-H: [CH2]OC1(CC)CC(B(O)O)CCC1C(F)(F)F + [H], 398
C-H: CCC1(OC)[CH]C(B(O)O)CCC1C(F)(F)F + [H], 411
C-H: CCC1(OC)C[C](B(O)O)CCC1C(F)(F)F + [H], 379
O-H: CCC1(OC)CC(B([O])O)CCC1C(F)(F)F + [H], 469
C-H: CCC1(OC)CC(B(O)O)[CH]CC1C(F)(F)F + [H], 413
C-H: CCC1(OC)CC(B(O)O)C[CH]C1C(F)(F)F + [H], 419
C-H: CCC1(OC)CC(B(O)O)CC[C]1C(F)(F)F + [H], 420

CCC1(OCC(CCO)C(F)F)CC(CCO)CN1C

C-C: [CH3] + [CH2]C1(OCC(CCO)C(F)F)CC(CCO)CN1C, 376
C-C: [CH2]C + CN1CC(CCO)C[C]1OCC(CCO)C(F)F, 353
C-O: CC[C]1CC(CCO)CN1C + [O]CC(CCO)C(F)F, 353
C-O: CCC1([O])CC(CCO)CN1C + [CH2]C(CCO)C(F)F, 358
C-C: [CH2]OC1(CC)CC(CCO)CN1C + OCC[CH]C(F)F, 362
C-C: CCC1(OC[CH]C(F)F)CC(CCO)CN1C + [CH2]CO, 384
C-O: [CH2]CC(COC1(CC)CC(CCO)CN1C)C(F)F + [OH], 397
C-C: CCC1(OC[CH]CCO)CC(CCO)CN1C + F[CH]F, 387
C-F: CCC1(OCC([CH]F)CCO)CC(CCO)CN1C + [F], 508
C-C: CCC1(OCC(CCO)C(F)F)C[CH]CN1C + [CH2]CO, 366
C-C: [CH2]C1CN(C)C(CC)(OCC(CCO)C(F)F)C1 + [CH2]O, 361
C-O: [CH2]CC1CN(C)C(CC)(OCC(CCO)C(F)F)C1 + [OH], 392
C-N: CCC1(OCC(CCO)C(F)F)CC(CCO)C[N]1 + [CH3], 331
C-H: [CH2]CC1(OCC(CCO)C(F)F)CC(CCO)CN1C + [H], 422
C-H: C[CH]C1(OCC(CCO)C(F)F)CC(CCO)CN1C + [H], 410
C-H: CCC1(O[CH]C(CCO)C(F)F)CC(CCO)CN1C + [H], 396
C-H: CCC1(OC[C](CCO)C(F)F)CC(CCO)CN1C + [H], 411
C-H: CCC1(OCC([CH]CO)C(F)F)CC(CCO)CN1C + [H], 406
C-H: CCC1(OCC(C[CH]O)C(F)F)CC(CCO)CN1C + [H], 400
O-H: CCC1(OCC(CC[O])C(F)F)CC(CCO)CN1C + [H], 441
C-H: CCC1(OCC(CCO)[C](F)F)CC(CCO)CN1C + [H], 422
C-H: CCC1(OCC(CCO)C(F)F)[CH]C(CCO)CN1C + [H], 409
C-H: CCC1(OCC(CCO)C(F)F)C[C](CCO)CN1C + [H], 399
C-H: CCC1(OCC(CCO)C(F)F)CC([CH]CO)CN1C + [H], 411
C-H: CCC1(OCC(CCO)C(F)F)CC(C[CH]O)CN1C + [H], 390
O-H: CCC1(OCC(CCO)C(F)F)CC(CC[O])CN1C + [H], 440
C-H: CCC1(OCC(CCO)C(F)F)CC(CCO)[CH]N1C + [H], 376
C-H: [CH2]N1CC(CCO)CC1(CC)OCC(CCO)C(F)F + [H], 386

CCC1(OC[Si](C)(C)C)CCCNCOC1

C-C: [CH3] + [CH2]C1(OC[Si](C)(C)C)CCCNCOC1, 371
C-C: [CH2]C + C[Si](C)(C)CO[C]1CCCNCOC1, 348
C-O: CC[C]1CCCNCOC1 + C[Si](C)(C)C[O], 307
C-O: CCC1([O])CCCNCOC1 + [CH2][Si](C)(C)C, 325
C-Si: [CH2]OC1(CC)CCCNCOC1 + C[Si](C)C, 350
C-Si: CCC1(OC[Si](C)C)CCCNCOC1 + [CH3], 382
C-H: [CH2]CC1(OC[Si](C)(C)C)CCCNCOC1 + [H], 421
C-H: C[CH]C1(OC[Si](C)(C)C)CCCNCOC1 + [H], 407
C-H: CCC1(O[CH][Si](C)(C)C)CCCNCOC1 + [H], 364
C-H: [CH2][Si](C)(C)COC1(CC)CCCNCOC1 + [H], 424
C-H: CCC1(OC[Si](C)(C)C)[CH]CCNCOC1 + [H], 406
C-H: CCC1(OC[Si](C)(C)C)C[CH]CNCOC1 + [H], 400
C-H: CCC1(OC[Si](C)(C)C)CC[CH]NCOC1 + [H], 389
N-H: CCC1(OC[Si](C)(C)C)CCC[N]COC1 + [H], 408
C-H: CCC1(OC[Si](C)(C)C)CCCN[CH]OC1 + [H], 388
C-H: CCC1(OC[Si](C)(C)C)[CH]OCNCCC1 + [H], 394

CCC1(S(=O)(=O)Nc2[nH]nnc2C#COC)OCC1Cl

C-C: [CH3] + [CH2]C1(S(=O)(=O)Nc2[nH]nnc2C#COC)OCC1Cl, 377
C-C: [CH2]C + COC#Cc1nn[nH]c1NS(=O)(=O)[C]1OCC1Cl, 365
C-S: CC[C]1OCC1Cl + COC#Cc1nn[nH]c1N[S](=O)=O, 282
N-S: CCC1([S](=O)=O)OCC1Cl + COC#Cc1nn[nH]c1[NH], 222
C-N: CCC1(S([NH])(=O)=O)OCC1Cl + COC#Cc1[c][nH]nn1, 484
C-C: CCC1(S(=O)(=O)Nc2[c]nn[nH]2)OCC1Cl + [C]#COC, 591
C-O: [C]#Cc1nn[nH]c1NS(=O)(=O)C1(CC)OCC1Cl + C[O], 444
C-O: CCC1(S(=O)(=O)Nc2[nH]nnc2C#C[O])OCC1Cl + [CH3], 170
C-Cl: CCC1(S(=O)(=O)Nc2[nH]nnc2C#COC)[CH]CO1 + [Cl], 348
C-H: [CH2]CC1(S(=O)(=O)Nc2[nH]nnc2C#COC)OCC1Cl + [H], 427
C-H: C[CH]C1(S(=O)(=O)Nc2[nH]nnc2C#COC)OCC1Cl + [H], 410
N-H: CCC1(S(=O)(=O)[N]c2[nH]nnc2C#COC)OCC1Cl + [H], 346
N-H: CCC1(S(=O)(=O)NC2=C(C#COC)N=N[N]2)OCC1Cl + [H], 404
C-H: [CH2]OC#Cc1nn[nH]c1NS(=O)(=O)C1(CC)OCC1Cl + [H], 420
C-H: CCC1(S(=O)(=O)Nc2[nH]nnc2C#COC)O[CH]C1Cl + [H], 408
C-H: CCC1(S(=O)(=O)Nc2[nH]nnc2C#COC)OC[C]1Cl + [H], 405